Tautomers (computed, isolated molecules, 298.15 K, ±2 kJ/mol):

| tautomer A | tautomer B | ΔH (A to B) (kJ/mol) | ΔG (A to B) (kJ/mol) |
| --- | --- | --- | --- |
| CC(=O)NCOC(=O)CS | CC(=O)NCOC(O)=CS | 94 | 96 |
| CC(=O)NCOC(=O)CS | CC(O)=NCOC(=O)CS | 57 | 62 |
| CC(=O)NCOC(=O)CS | C=C(O)NCOC(=O)CS | 102 | 104 |
| CC(=O)NCOC(=O)CS | C=C(O)NCOC(O)C=S | 218 | 223 |
| CC(=O)OCNC(=O)OCF | CC(=O)OCN=C(O)OCF | 93 | 94 |
| CC(=O)OCNC(=O)OCF | C=C(O)OCNC(=O)OCF | 114 | 119 |
| CC(=O)OCNC(=O)OCF | C=C(O)OCN=C(O)OCF | 202 | 207 |
| N#CCC1C(=O)OCC1c1ccc(F)cc1 | N#CCC1=C(O)OCC1c1ccc(F)cc1 | 93 | 88 |
| CCc1cnc(S(C)(=O)=O)cn1 | CC=C1C=NC(S(C)(=O)=O)=CN1 | 64 | 63 |